Isomers (calculated, gas phase, 298.15 K):

C12H12F3N (±0.7 kcal/mol):

isomer,relative enthalpy (kcal/mol)
CN(C)C#CCc1ccc(C(F)(F)F)cc1,47.7
C=C[C@H](N/C=C/c1ccccc1)C(F)(F)F,23.6
N/C=C(/c1ccc(C(F)(F)F)cc1)C1CC1,21.7
NC1=CCC[C@H]1c1ccc(C(F)(F)F)cc1,0.0

C8H4ClF3N2 (±0.6 kcal/mol):

isomer,relative enthalpy (kcal/mol)
FC(F)(F)c1nc2ccc(Cl)cc2[nH]1,2.6
FC(F)(F)c1ccc2nc(Cl)[nH]c2c1,0.0

C10H19NO3 (±0.2 kcal/mol):

isomer,relative enthalpy (kcal/mol)
CO/C(CC(C)(C)C)=N\CCC(=O)O,4.9
CO/C(CC(C)(C)C)=N/CCC(=O)O,0.0

C15H20ClN3O3Si (±0.3 kcal/mol):

isomer,relative enthalpy (kcal/mol)
C[Si](C)(C)/C(=C\C[C@](O)(Cl)[C@H](O)c1cccnc1)c1nnco1,4.2
C[Si](C)(C)/C(=C\C[C@](O)(Cl)[C@@H](O)c1cccnc1)c1nnco1,2.3
C[Si](C)(C)/C(=C/C[C@](O)(Cl)[C@H](O)c1cccnc1)c1nnco1,1.5
C[Si](C)(C)/C(=C/C[C@](O)(Cl)[C@@H](O)c1cccnc1)c1nnco1,0.0

C11H25N3O2S (±0.3 kcal/mol):

isomer,relative enthalpy (kcal/mol)
C[C@H]1CC[C@H](N(C)C)[C@H](N)[C@@H](S(N)(=O)=O)CC1,2.5
C[C@H]1CC[C@H](N(C)C)[C@H](N)[C@H](S(N)(=O)=O)CC1,2.0
C[C@H]1CC[C@@H](N(C)C)[C@@H](N)[C@H](S(N)(=O)=O)CC1,0.8
C[C@H]1CC[C@@H](N(C)C)[C@H](N)[C@H](S(N)(=O)=O)CC1,0.0

C11H16ClNSi (±0.2 kcal/mol):

isomer,relative enthalpy (kcal/mol)
C[Si](C)(C)[C@H]1N[C@H]1c1ccc(Cl)cc1,0.8
C[Si](C)(C)[C@H]1N[C@@H]1c1ccc(Cl)cc1,0.0